# Computed vibrations (gas phase, harmonic)

## CC(C)c1cnc(S)nc1, C7H10N2S

Frequencies (harmonic, cm-1): 39, 74, 164, 187, 237, 261, 276, 319, 321, 402, 412, 414, 504, 556, 641, 653, 794, 817, 913, 930, 934, 958, 975, 997, 1052, 1081, 1143, 1175, 1203, 1221, 1269, 1286, 1350, 1355, 1406, 1423, 1432, 1441, 1493, 1499, 1511, 1516, 1586, 1634, 2724, 3032, 3034, 3036, 3107, 3112, 3120, 3122, 3158, 3164
Zero-point energy: 421 kJ/mol
Entropy at 298.15 K (vibrations below 60 cm^-1 counted as 60): 411.9 J/(mol K)
Rotational constants (GHz): 3.407, 0.561, 0.537

## CC(C)c1cncnc1, C7H10N2

Frequencies (harmonic, cm-1): 39, 126, 203, 234, 267, 292, 306, 408, 463, 546, 587, 639, 747, 792, 913, 926, 934, 976, 995, 1010, 1058, 1075, 1135, 1143, 1182, 1197, 1226, 1267, 1350, 1353, 1393, 1406, 1425, 1449, 1471, 1493, 1499, 1511, 1517, 1606, 1632, 3033, 3035, 3037, 3109, 3114, 3120, 3122, 3155, 3161, 3195
Zero-point energy: 424 kJ/mol
Entropy at 298.15 K (vibrations below 60 cm^-1 counted as 60): 375.8 J/(mol K)
Rotational constants (GHz): 3.507, 1.115, 1.033

## CC(C)c1ncc(C2CC2)cn1, C10H14N2

Frequencies (harmonic, cm-1): 14, 28, 63, 139, 161, 219, 229, 258, 272, 305, 405, 409, 442, 490, 543, 586, 655, 690, 794, 821, 831, 834, 921, 921, 937, 945, 960, 980, 1000, 1054, 1058, 1080, 1084, 1097, 1132, 1138, 1191, 1202, 1206, 1213, 1253, 1266, 1312, 1358, 1379, 1397, 1405, 1412, 1417, 1474, 1483, 1494, 1499, 1508, 1517, 1526, 1589, 1642, 3036, 3038, 3077, 3113, 3115, 3121, 3127, 3147, 3151, 3156, 3158, 3161, 3235, 3248
Zero-point energy: 587 kJ/mol
Entropy at 298.15 K (vibrations below 60 cm^-1 counted as 60): 446.1 J/(mol K)
Rotational constants (GHz): 2.738, 0.463, 0.445

## CC(C)c1ncc(CN)cn1, C8H13N3

Frequencies (harmonic, cm-1): 21, 42, 76, 162, 188, 228, 247, 260, 268, 312, 360, 408, 435, 482, 547, 605, 658, 719, 829, 836, 852, 921, 937, 956, 980, 999, 1002, 1053, 1077, 1087, 1139, 1179, 1190, 1205, 1253, 1261, 1310, 1315, 1359, 1379, 1397, 1414, 1419, 1441, 1480, 1494, 1499, 1508, 1519, 1526, 1600, 1641, 1661, 2993, 3036, 3038, 3064, 3078, 3113, 3115, 3121, 3127, 3149, 3180, 3504, 3595
Zero-point energy: 543 kJ/mol
Entropy at 298.15 K (vibrations below 60 cm^-1 counted as 60): 436.4 J/(mol K)
Rotational constants (GHz): 3.082, 0.557, 0.539

## CC(C)c1ncc(CO)cn1, C8H12N2O

Frequencies (harmonic, cm-1): 22, 37, 74, 161, 190, 229, 251, 265, 292, 313, 358, 405, 433, 487, 548, 618, 659, 732, 832, 848, 920, 938, 947, 980, 991, 1000, 1052, 1076, 1088, 1139, 1186, 1197, 1218, 1253, 1266, 1315, 1358, 1364, 1381, 1398, 1415, 1420, 1438, 1479, 1494, 1499, 1509, 1516, 1526, 1600, 1642, 3024, 3036, 3038, 3079, 3099, 3113, 3115, 3121, 3127, 3150, 3169, 3834
Zero-point energy: 510 kJ/mol
Entropy at 298.15 K (vibrations below 60 cm^-1 counted as 60): 434.8 J/(mol K)
Rotational constants (GHz): 3.074, 0.553, 0.536

## CC(C)c1ncc(Cl)cn1, C7H9ClN2

Frequencies (harmonic, cm-1): 26, 73, 172, 205, 234, 260, 272, 324, 371, 411, 413, 516, 539, 641, 669, 811, 825, 920, 938, 951, 980, 984, 1040, 1081, 1138, 1158, 1190, 1197, 1254, 1308, 1357, 1378, 1399, 1407, 1417, 1467, 1494, 1499, 1509, 1525, 1588, 1613, 3038, 3039, 3080, 3115, 3118, 3122, 3128, 3184, 3186
Zero-point energy: 398 kJ/mol
Entropy at 298.15 K (vibrations below 60 cm^-1 counted as 60): 405.6 J/(mol K)
Rotational constants (GHz): 3.426, 0.561, 0.537